# Heats of reaction, calculated (isolated molecules, 298.15 K, ±0.04 eV)

reaction: heat of reaction (eV)
COC(=O)c1ccc2ccc([N+](=O)[O-])nc2c1 + 3 hydrogen, [H][H] -> COC(=O)c1ccc2ccc(N)nc2c1 + 2 water, O: -5.160
COC(=O)c1ccc2ccc([N+](=O)[O-])nc2c1 + methane, C -> methyl formate, COC=O + Cc1ccc2ccc([N+](=O)[O-])nc2c1: 0.359
O=C(CCl)C(O)c1ccccc1 + hydrogen, [H][H] -> OC(CCl)C(O)c1ccccc1: -0.822
O=C(CCl)C(O)c1ccccc1 + water, O -> OC(c1ccccc1)C(O)(O)CCl: -0.375
O=C(O)c1ncccc1-c1ccccc1 -> 3-phenylpyridine, c1ccc(-c2cccnc2)cc1 + carbon dioxide, O=C=O: -0.313
O=C(O)c1ncccc1-c1ccccc1 + nitric acid, O[N+](=O)[O-] -> O=C(O)c1ncccc1-c1ccc([N+](=O)[O-])cc1 + water, O: -1.305